Bond strengths, computed (gas phase, 298.15 K, from a machine-learned potential, ±0.5 kcal/mol)

C=CC(S)OCC=COC

| bond | radicals formed | bond dissociation enthalpy (kcal/mol) |
| --- | --- | --- |
| C-C | vinyl radical ([CH]=C) + COC=CCO[CH]S | 95.8 |
| C-S | C=C[CH]OCC=COC + sulfanyl radical ([SH]) | 57.6 |
| C-O | C=C[CH]S + COC=CC[O] | 70.1 |
| C-O | C=CC([O])S + [CH2]C=COC | 69.2 |
| C-C | [CH2]OC(S)C=C + [CH]=COC | 99.7 |
| C-O | [CH]=CCOC(S)C=C + methoxy radical (C[O]) | 101.6 |
| C-O | C=CC(S)OCC=C[O] + methyl radical ([CH3]) | 63.4 |
| C-H | [CH]=CC(S)OCC=COC + hydrogen atom ([H]) | 112.9 |
| C-H | C=[C]C(S)OCC=COC + hydrogen atom ([H]) | 110.6 |
| C-H | C=C[C](S)OCC=COC + hydrogen atom ([H]) | 81.6 |
| S-H | C=CC([S])OCC=COC + hydrogen atom ([H]) | 87.7 |
| C-H | C=CC(S)O[CH]C=COC + hydrogen atom ([H]) | 83.8 |
| C-H | C=CC(S)OC[C]=COC + hydrogen atom ([H]) | 111.4 |
| C-H | C=CC(S)OCC=[C]OC + hydrogen atom ([H]) | 110.0 |
| C-H | [CH2]OC=CCOC(S)C=C + hydrogen atom ([H]) | 97.7 |

C=CC([SiH3])OCC=CC(C)C

| bond | radicals formed | bond dissociation enthalpy (kcal/mol) |
| --- | --- | --- |
| C-C | vinyl radical ([CH]=C) + CC(C)C=CCO[CH][SiH3] | 91.4 |
| C-Si | C=C[CH]OCC=CC(C)C + [SiH3] | 64.0 |
| C-O | C=C[CH][SiH3] + CC(C)C=CC[O] | 67.3 |
| C-O | C=CC([O])[SiH3] + [CH2]C=CC(C)C | 61.7 |
| C-C | [CH2]OC([SiH3])C=C + [CH]=CC(C)C | 98.1 |
| C-C | [CH]=CCOC([SiH3])C=C + isopropyl radical (C[CH]C) | 99.8 |
| C-C | C=CC([SiH3])OCC=C[CH]C + methyl radical ([CH3]) | 74.3 |
| C-H | [CH]=CC([SiH3])OCC=CC(C)C + hydrogen atom ([H]) | 111.8 |
| C-H | C=[C]C([SiH3])OCC=CC(C)C + hydrogen atom ([H]) | 108.1 |
| C-H | C=C[C]([SiH3])OCC=CC(C)C + hydrogen atom ([H]) | 78.9 |
| Si-H | C=CC([SiH2])OCC=CC(C)C + hydrogen atom ([H]) | 92.7 |
| C-H | C=CC([SiH3])O[CH]C=CC(C)C + hydrogen atom ([H]) | 81.6 |
| C-H | C=CC([SiH3])OC[C]=CC(C)C + hydrogen atom ([H]) | 109.4 |
| C-H | C=CC([SiH3])OCC=[C]C(C)C + hydrogen atom ([H]) | 108.2 |
| C-H | C=CC([SiH3])OCC=C[C](C)C + hydrogen atom ([H]) | 82.7 |
| C-H | [CH2]C(C)C=CCOC([SiH3])C=C + hydrogen atom ([H]) | 102.5 |

C=CC([SiH3])OCC=CC=O

| bond | radicals formed | bond dissociation enthalpy (kcal/mol) |
| --- | --- | --- |
| C-C | vinyl radical ([CH]=C) + O=CC=CCO[CH][SiH3] | 92.0 |
| C-Si | C=C[CH]OCC=CC=O + [SiH3] | 64.2 |
| C-O | C=C[CH][SiH3] + [O]CC=CC=O | 67.7 |
| C-O | C=CC([O])[SiH3] + [CH2]C=CC=O | 58.8 |
| C-C | [CH2]OC([SiH3])C=C + [CH]=CC=O | 99.4 |
| C-C | [CH]=CCOC([SiH3])C=C + formyl radical ([CH]=O) | 97.9 |
| C-H | [CH]=CC([SiH3])OCC=CC=O + hydrogen atom ([H]) | 111.3 |
| C-H | C=[C]C([SiH3])OCC=CC=O + hydrogen atom ([H]) | 108.8 |
| C-H | C=C[C]([SiH3])OCC=CC=O + hydrogen atom ([H]) | 82.1 |
| Si-H | C=CC([SiH2])OCC=CC=O + hydrogen atom ([H]) | 92.5 |
| C-H | C=CC([SiH3])O[CH]C=CC=O + hydrogen atom ([H]) | 77.0 |
| C-H | C=CC([SiH3])OC[C]=CC=O + hydrogen atom ([H]) | 109.7 |
| C-H | C=CC([SiH3])OCC=[C]C=O + hydrogen atom ([H]) | 114.1 |
| C-H | C=CC([SiH3])OCC=C[C]=O + hydrogen atom ([H]) | 90.3 |

C=CC=CCOC(C=C)C=O

| bond | radicals formed | bond dissociation enthalpy (kcal/mol) |
| --- | --- | --- |
| C-C | vinyl radical ([CH]=C) + [CH]=CCOC(C=C)C=O | 116.8 |
| C-C | [CH]=CC=C + [CH2]OC(C=C)C=O | 99.0 |
| C-O | [CH2]C=CC=C + C=CC([O])C=O | 65.8 |
| C-O | C=CC=CC[O] + C=C[CH]C=O | 65.5 |
| C-C | C=CC=CCO[CH]C=O + vinyl radical ([CH]=C) | 84.1 |
| C-C | C=C[CH]OCC=CC=C + formyl radical ([CH]=O) | 63.6 |
| C-H | [CH]=CC=CCOC(C=C)C=O + hydrogen atom ([H]) | 112.0 |
| C-H | C=[C]C=CCOC(C=C)C=O + hydrogen atom ([H]) | 102.6 |
| C-H | C=C[C]=CCOC(C=C)C=O + hydrogen atom ([H]) | 101.2 |
| C-H | C=CC=[C]COC(C=C)C=O + hydrogen atom ([H]) | 110.3 |
| C-H | C=CC=C[CH]OC(C=C)C=O + hydrogen atom ([H]) | 77.3 |
| C-H | C=CC=CCO[C](C=C)C=O + hydrogen atom ([H]) | 73.1 |
| C-H | C=[C]C(C=O)OCC=CC=C + hydrogen atom ([H]) | 110.1 |
| C-H | [CH]=CC(C=O)OCC=CC=C + hydrogen atom ([H]) | 111.9 |
| C-H | C=CC=CCOC([C]=O)C=C + hydrogen atom ([H]) | 88.6 |

C=CC=CCOC(C=C)OC

| bond | radicals formed | bond dissociation enthalpy (kcal/mol) |
| --- | --- | --- |
| C-C | vinyl radical ([CH]=C) + [CH]=CCOC(C=C)OC | 117.2 |
| C-C | [CH]=CC=C + [CH2]OC(C=C)OC | 99.1 |
| C-O | [CH2]C=CC=C + C=CC([O])OC | 65.5 |
| C-O | C=CC=CC[O] + C=C[CH]OC | 74.6 |
| C-C | C=CC=CCO[CH]OC + vinyl radical ([CH]=C) | 99.0 |
| C-O | C=C[CH]OCC=CC=C + methoxy radical (C[O]) | 74.1 |
| C-O | C=CC=CCOC([O])C=C + methyl radical ([CH3]) | 83.6 |
| C-H | [CH]=CC=CCOC(C=C)OC + hydrogen atom ([H]) | 111.9 |
| C-H | C=[C]C=CCOC(C=C)OC + hydrogen atom ([H]) | 101.7 |
| C-H | C=C[C]=CCOC(C=C)OC + hydrogen atom ([H]) | 102.7 |
| C-H | C=CC=[C]COC(C=C)OC + hydrogen atom ([H]) | 110.3 |
| C-H | C=CC=C[CH]OC(C=C)OC + hydrogen atom ([H]) | 77.3 |
| C-H | C=CC=CCO[C](C=C)OC + hydrogen atom ([H]) | 83.9 |
| C-H | C=[C]C(OC)OCC=CC=C + hydrogen atom ([H]) | 110.4 |
| C-H | [CH]=CC(OC)OCC=CC=C + hydrogen atom ([H]) | 112.3 |
| C-H | [CH2]OC(C=C)OCC=CC=C + hydrogen atom ([H]) | 96.7 |

C=CC=CCOC(F)C=C

| bond | radicals formed | bond dissociation enthalpy (kcal/mol) |
| --- | --- | --- |
| C-C | vinyl radical ([CH]=C) + [CH]=CCOC(F)C=C | 116.6 |
| C-C | [CH]=CC=C + [CH2]OC(F)C=C | 100.3 |
| C-O | [CH2]C=CC=C + C=CC([O])F | 65.6 |
| C-O | C=CC=CC[O] + C=C[CH]F | 79.7 |
| C-F | C=C[CH]OCC=CC=C + fluorine atom ([F]) | 102.3 |
| C-C | C=CC=CCO[CH]F + vinyl radical ([CH]=C) | 102.1 |
| C-H | [CH]=CC=CCOC(F)C=C + hydrogen atom ([H]) | 111.9 |
| C-H | C=[C]C=CCOC(F)C=C + hydrogen atom ([H]) | 101.9 |
| C-H | C=C[C]=CCOC(F)C=C + hydrogen atom ([H]) | 102.4 |
| C-H | C=CC=[C]COC(F)C=C + hydrogen atom ([H]) | 110.5 |
| C-H | C=CC=C[CH]OC(F)C=C + hydrogen atom ([H]) | 78.0 |
| C-H | C=CC=CCO[C](F)C=C + hydrogen atom ([H]) | 87.7 |
| C-H | C=[C]C(F)OCC=CC=C + hydrogen atom ([H]) | 111.5 |
| C-H | [CH]=CC(F)OCC=CC=C + hydrogen atom ([H]) | 111.6 |

C=CCC(C=C)OCC=CCC

| bond | radicals formed | bond dissociation enthalpy (kcal/mol) |
| --- | --- | --- |
| C-C | vinyl radical ([CH]=C) + [CH2]C(C=C)OCC=CCC | 101.3 |
| C-C | allyl radical ([CH2]C=C) + C=C[CH]OCC=CCC | 58.0 |
| C-C | C=CC[CH]OCC=CCC + vinyl radical ([CH]=C) | 97.0 |
| C-O | C=C[CH]CC=C + CCC=CC[O] | 73.5 |
| C-O | C=CCC([O])C=C + [CH2]C=CCC | 72.2 |
| C-C | [CH2]OC(C=C)CC=C + [CH]=CCC | 98.1 |
| C-C | [CH]=CCOC(C=C)CC=C + ethyl radical ([CH2]C) | 101.0 |
| C-C | [CH2]C=CCOC(C=C)CC=C + methyl radical ([CH3]) | 75.2 |
| C-H | [CH]=CCC(C=C)OCC=CCC + hydrogen atom ([H]) | 111.4 |
| C-H | C=[C]CC(C=C)OCC=CCC + hydrogen atom ([H]) | 108.7 |
| C-H | C=C[CH]C(C=C)OCC=CCC + hydrogen atom ([H]) | 88.3 |
| C-H | C=CC[C](C=C)OCC=CCC + hydrogen atom ([H]) | 84.2 |
| C-H | C=[C]C(CC=C)OCC=CCC + hydrogen atom ([H]) | 108.7 |
| C-H | [CH]=CC(CC=C)OCC=CCC + hydrogen atom ([H]) | 111.2 |
| C-H | C=CCC(C=C)O[CH]C=CCC + hydrogen atom ([H]) | 83.4 |
| C-H | C=CCC(C=C)OC[C]=CCC + hydrogen atom ([H]) | 109.6 |
| C-H | C=CCC(C=C)OCC=[C]CC + hydrogen atom ([H]) | 108.4 |
| C-H | C=CCC(C=C)OCC=C[CH]C + hydrogen atom ([H]) | 85.5 |
| C-H | [CH2]CC=CCOC(C=C)CC=C + hydrogen atom ([H]) | 101.6 |

C=CCC(C=C)OCC=CCCl

| bond | radicals formed | bond dissociation enthalpy (kcal/mol) |
| --- | --- | --- |
| C-C | vinyl radical ([CH]=C) + [CH2]C(C=C)OCC=CCCl | 101.2 |
| C-C | allyl radical ([CH2]C=C) + C=C[CH]OCC=CCCl | 57.4 |
| C-C | C=CC[CH]OCC=CCCl + vinyl radical ([CH]=C) | 97.2 |
| C-O | C=C[CH]CC=C + [O]CC=CCCl | 73.4 |
| C-O | C=CCC([O])C=C + [CH2]C=CCCl | 71.3 |
| C-C | [CH2]OC(C=C)CC=C + [CH]=CCCl | 97.9 |
| C-C | [CH]=CCOC(C=C)CC=C + [CH2]Cl | 99.5 |
| C-Cl | [CH2]C=CCOC(C=C)CC=C + chlorine atom ([Cl]) | 69.2 |
| C-H | [CH]=CCC(C=C)OCC=CCCl + hydrogen atom ([H]) | 111.3 |
| C-H | C=[C]CC(C=C)OCC=CCCl + hydrogen atom ([H]) | 107.6 |
| C-H | C=C[CH]C(C=C)OCC=CCCl + hydrogen atom ([H]) | 86.9 |
| C-H | C=CC[C](C=C)OCC=CCCl + hydrogen atom ([H]) | 81.6 |
| C-H | C=[C]C(CC=C)OCC=CCCl + hydrogen atom ([H]) | 109.4 |
| C-H | [CH]=CC(CC=C)OCC=CCCl + hydrogen atom ([H]) | 111.4 |
| C-H | C=CCC(C=C)O[CH]C=CCCl + hydrogen atom ([H]) | 79.7 |
| C-H | C=CCC(C=C)OC[C]=CCCl + hydrogen atom ([H]) | 110.1 |
| C-H | C=CCC(C=C)OCC=[C]CCl + hydrogen atom ([H]) | 110.3 |
| C-H | C=CCC(C=C)OCC=C[CH]Cl + hydrogen atom ([H]) | 83.6 |